Electron affinities of radicals (computed, gas phase, 298.15 K, machine-learned potential, ±2 kJ/mol)

radical: anion; electron affinity (kJ/mol)
[CH2]S(=O)c1cc(C=C)[nH]n1: C=Cc1cc(S([CH2-])=O)n[nH]1; 176
C=Cc1cc([S])[nH]n1: C=Cc1cc([S-])[nH]n1; 252
C=CC1=N[N]C(S)=C1: C=Cc1cc(S)[n-]n1; 274
C=CC1=CC(S(C)=O)=N[N]1: C=Cc1cc(S(C)=O)n[n-]1; 323
C=CC1=N[N]C([N+](=O)[O-])=C1: C=Cc1cc([N+](=O)[O-])[n-]n1; 369